Isomers of C8H11BrN4O2 (computed, isolated molecules, 298.15 K, ±1 kJ/mol):

isomer: relative enthalpy (kJ/mol)
- NN[C@H]1CCN[C@H]1C(=O)c1cnc(Br)o1: 6.6
- NN[C@H]1CCN[C@@H]1C(=O)c1cnc(Br)o1: 0.0